## Calculated conformers (gas phase, atoms numbered as in the SMILES, hydrogens last, machine-learned potential, ±0.004 eV)

### Cc1ccc(CC(=C=O)Oc2ccccc2)cc1

conformer: shape, ΔE (eV)
1: C4-C5-C6-C7 -90°; C5-C6-C7-C8 120°; C6-C7-O10-C11 94°; C7-O10-C11-C12 10°, 0.000
2: C4-C5-C6-C7 -87°; C5-C6-C7-C8 -120°; C6-C7-O10-C11 -94°; C7-O10-C11-C12 170°, 0.000
3: C4-C5-C6-C7 -87°; C5-C6-C7-C8 118°; C6-C7-O10-C11 92°; C7-O10-C11-C12 13°, 0.001
4: C4-C5-C6-C7 -76°; C5-C6-C7-C8 119°; C6-C7-O10-C11 -73°; C7-O10-C11-C12 -19°, 0.022

### Cc1ccc(CC(=C=O)[Si](C)(C)C)cc1

1: C4-C5-C6-C7 62°; C5-C6-C7-C8 -122°; C6-C7-Si10-C11 -72°, 0.000
2: C4-C5-C6-C7 116°; C5-C6-C7-C8 122°; C6-C7-Si10-C11 -167°, 0.001
3: C4-C5-C6-C7 -60°; C5-C6-C7-C8 119°; C6-C7-Si10-C11 -49°, 0.003
4: C4-C5-C6-C7 80°; C5-C6-C7-C8 0°; C6-C7-Si10-C11 58°, 0.048

### Cc1ccc(CC(=C=O)c2ccc(N)cc2)cc1

1: C4-C5-C6-C7 -148°; C5-C6-C7-C8 -112°; C6-C7-C10-C11 179°; C12-C13-N14-H28 156°, 0.000
2: C4-C5-C6-C7 -146°; C5-C6-C7-C8 -114°; C6-C7-C10-C11 2°; C12-C13-N14-H28 -155°, 0.000
3: C4-C5-C6-C7 -35°; C5-C6-C7-C8 115°; C6-C7-C10-C11 -1°; C12-C13-N14-H28 155°, 0.000
4: C4-C5-C6-C7 -150°; C5-C6-C7-C8 -115°; C6-C7-C10-C11 -179°; C12-C13-N14-H28 -157°, 0.001
5: C4-C5-C6-C7 -83°; C5-C6-C7-C8 -3°; C6-C7-C10-C11 -175°; C12-C13-N14-H28 -28°, 0.006

### Cc1ccc(CC(S)=C=O)cc1

1: C4-C5-C6-C7 105°; C5-C6-C7-S8 -65°; C6-C7-S8-H20 77°, 0.000
2: C4-C5-C6-C7 -73°; C5-C6-C7-S8 -63°; C6-C7-S8-H20 76°, 0.000
3: C4-C5-C6-C7 73°; C5-C6-C7-S8 66°; C6-C7-S8-H20 -77°, 0.001
4: C4-C5-C6-C7 -125°; C5-C6-C7-S8 57°; C6-C7-S8-H20 86°, 0.037

### N#CC(=C=O)COC(F)(F)F

1: C2-C3-C6-O7 78°; C3-C6-O7-C8 -174°; C6-O7-C8-F9 -179°, 0.000
2: C2-C3-C6-O7 -95°; C3-C6-O7-C8 89°; C6-O7-C8-F9 61°, 0.025

### N#CC(=C=O)Cc1ccc([N+](=O)[O-])cc1

1: C2-C3-C6-C7 178°; C3-C6-C7-C8 -82°; C9-C10-N11-O12 -179°, 0.000
2: C2-C3-C6-C7 67°; C3-C6-C7-C8 96°; C9-C10-N11-O12 178°, 0.002
3: C2-C3-C6-C7 -64°; C3-C6-C7-C8 -89°; C9-C10-N11-O12 1°, 0.003